**Computed reaction enthalpies from bond strengths (gas phase, 298.15 K, bond dissociation enthalpies in kJ/mol, machine-learned potential, ±2 kJ/mol)**

CSCOC(=O)C(N)O + O → NC(O)O + CSCOC=O: ΔH 32.8 kJ/mol
  broken: C-C in CSCOC(=O)C(N)O 371.0, O-H in O 496.4
  formed: C-O in NC(O)O 423.8, C-H in CSCOC=O 410.8

CP(C)(=O)CC(=O)O + S → CP(C)(=O)CS + O=CO: ΔH 47.0 kJ/mol
  broken: C-C in CP(C)(=O)CC(=O)O 393.4, S-H in S 380.5
  formed: C-S in CP(C)(=O)CS 315.3, C-H in O=CO 411.6